Electron affinities of radicals, computed (gas phase, 298.15 K, ±0.02 eV):

| radical | anion | electron affinity (eV) |
| --- | --- | --- |
| [CH2]C(=O)NC(=Cc1ccc(OC)cc1)C1CC1 | [CH2-]C(=O)NC(=Cc1ccc(OC)cc1)C1CC1 | 1.909 |
| O=C[CH]OC(=O)c1ccccc1 | O=C[CH-]OC(=O)c1ccccc1 | 2.112 |
| CN(C)CNS(=O)(=O)[CH]CO | CN(C)CNS(=O)(=O)[CH-]CO | 2.224 |
| COc1ccc(C=C([N]C(C)=O)C2CC2)cc1 | COc1ccc(C=C([N-]C(C)=O)C2CC2)cc1 | 2.340 |
| CN(C)CNS(=O)(=O)CC[O] | CN(C)CNS(=O)(=O)CC[O-] | 2.514 |
| CN(C)C[N]S(=O)(=O)CCO | CN(C)C[N-]S(=O)(=O)CCO | 3.332 |